## Bond strengths of CC(=O)OCCN=O (calculated, gas phase, 298.15 K, ±0.5 kcal/mol)

bond: radicals formed | bond dissociation enthalpy (kcal/mol)
C-O: acetyl radical, C[C]=O + [O]CCN=O | 101.2
C-H: [CH2]C(=O)OCCN=O + hydrogen atom, [H] | 98.6
C-H: CC(=O)O[CH]CN=O + hydrogen atom, [H] | 96.3
C-C: methyl radical, [CH3] + O=[C]OCCN=O | 95.4
C-O: CC([O])=O + [CH2]CN=O | 86.9
C-H: CC(=O)OC[CH]N=O + hydrogen atom, [H] | 71.2
C-C: [CH2]OC(C)=O + [CH2]N=O | 59.2
C-N: [CH2]COC(C)=O + [N]=O | 40.0